Bond lengths and angles, calculated (gas phase, atoms numbered as in the SMILES, hydrogens last)

**C1COC[C@@H]2CC[C@@H]3CCNC[C@]32C1**

bond: length (Å)
C1-C2: 1.521
C2-O3: 1.418
O3-C4: 1.417
C4-C5: 1.525
C5-C6: 1.558
C6-C7: 1.547
C7-C8: 1.520
C8-C9: 1.517
C9-C10: 1.528
C10-N11: 1.461
N11-C12: 1.462
C12-C13: 1.525
C13-C14: 1.542
C14-C1: 1.528
C13-C5: 1.538
C13-C8: 1.541
C1-H15: 1.089
C1-H16: 1.094
C2-H17: 1.097
C2-H18: 1.090
C4-H19: 1.091
C4-H20: 1.096
C5-H21: 1.094
C6-H22: 1.089
C6-H23: 1.091
C7-H24: 1.091
C7-H25: 1.090
C8-H26: 1.100
C9-H27: 1.091
C9-H28: 1.092
C10-H29: 1.090
C10-H30: 1.102
N11-H31: 1.010
C12-H32: 1.102
C12-H33: 1.087
C14-H34: 1.088
C14-H35: 1.094

angle: value (degrees)
C2-C1-C14: 115.2
C1-C2-O3: 114.7
C2-O3-C4: 112.8
O3-C4-C5: 114.1
C4-C5-C6: 111.7
C4-C5-C13: 115.8
C6-C5-C13: 104.8
C5-C6-C7: 106.5
C6-C7-C8: 102.4
C7-C8-C9: 121.2
C7-C8-C13: 103.8
C9-C8-C13: 113.2
C8-C9-C10: 108.1
C9-C10-N11: 110.5

**C1COC[C@@H]2CC[C@H]3CCNC[C@]32C1**

bond: length (Å)
C1-C2: 1.526
C2-O3: 1.414
O3-C4: 1.417
C4-C5: 1.521
C5-C6: 1.546
C6-C7: 1.544
C7-C8: 1.532
C8-C9: 1.530
C9-C10: 1.516
C10-N11: 1.456
N11-C12: 1.455
C12-C13: 1.532
C13-C14: 1.540
C14-C1: 1.529
C13-C5: 1.542
C13-C8: 1.546
C1-H15: 1.090
C1-H16: 1.092
C2-H17: 1.096
C2-H18: 1.090
C4-H19: 1.091
C4-H20: 1.095
C5-H21: 1.093
C6-H22: 1.088
C6-H23: 1.090
C7-H24: 1.091
C7-H25: 1.089
C8-H26: 1.095
C9-H27: 1.092
C9-H28: 1.093
C10-H29: 1.090
C10-H30: 1.102
N11-H31: 1.010
C12-H32: 1.103
C12-H33: 1.091
C14-H34: 1.092
C14-H35: 1.093

angle: value (degrees)
C2-C1-C14: 113.1
C1-C2-O3: 114.3
C2-O3-C4: 114.9
O3-C4-C5: 112.3
C4-C5-C6: 112.4
C4-C5-C13: 116.4
C6-C5-C13: 105.6
C5-C6-C7: 106.5
C6-C7-C8: 104.9
C7-C8-C9: 110.2
C7-C8-C13: 103.7
C9-C8-C13: 112.6
C8-C9-C10: 112.0
C9-C10-N11: 108.1

**C1COC[C@@H]2OCS[C@@H]2C1**

bond: length (Å)
C1-C2: 1.517
C2-O3: 1.418
O3-C4: 1.410
C4-C5: 1.520
C5-O6: 1.419
O6-C7: 1.399
C7-S8: 1.831
S8-C9: 1.826
C9-C10: 1.526
C10-C1: 1.528
C9-C5: 1.537
C1-H11: 1.093
C1-H12: 1.093
C2-H13: 1.096
C2-H14: 1.089
C4-H15: 1.094
C4-H16: 1.089
C5-H17: 1.097
C7-H18: 1.085
C7-H19: 1.092
C9-H20: 1.090
C10-H21: 1.090
C10-H22: 1.093

angle: value (degrees)
C2-C1-C10: 114.9
C1-C2-O3: 113.9
C2-O3-C4: 113.4
O3-C4-C5: 112.9
C4-C5-O6: 105.9
C4-C5-C9: 115.7
O6-C5-C9: 107.9
C5-O6-C7: 107.6
O6-C7-S8: 106.4
C7-S8-C9: 91.8
S8-C9-C10: 111.4
S8-C9-C5: 103.3
C10-C9-C5: 115.7
C9-C10-C1: 112.5

**C1COC[C@@H]2OCS[C@H]2C1**

bond: length (Å)
C1-C2: 1.520
C2-O3: 1.420
O3-C4: 1.408
C4-C5: 1.526
C5-O6: 1.416
O6-C7: 1.401
C7-S8: 1.835
S8-C9: 1.825
C9-C10: 1.525
C10-C1: 1.526
C9-C5: 1.529
C1-H11: 1.092
C1-H12: 1.092
C2-H13: 1.090
C2-H14: 1.096
C4-H15: 1.095
C4-H16: 1.088
C5-H17: 1.099
C7-H18: 1.092
C7-H19: 1.085
C9-H20: 1.090
C10-H21: 1.094
C10-H22: 1.090

angle: value (degrees)
C2-C1-C10: 114.8
C1-C2-O3: 110.9
C2-O3-C4: 115.0
O3-C4-C5: 114.1
C4-C5-O6: 106.8
C4-C5-C9: 114.3
O6-C5-C9: 108.3
C5-O6-C7: 107.6
O6-C7-S8: 106.8
C7-S8-C9: 91.6
S8-C9-C10: 111.7
S8-C9-C5: 103.5
C10-C9-C5: 112.3
C9-C10-C1: 113.6

**C1COCC[C@@H](CNC2OCCO2)C1**

bond: length (Å)
C1-C2: 1.520
C2-O3: 1.416
O3-C4: 1.417
C4-C5: 1.524
C5-C6: 1.530
C6-C7: 1.525
C7-N8: 1.458
N8-C9: 1.415
C9-O10: 1.405
O10-C11: 1.417
C11-C12: 1.514
C12-O13: 1.419
C6-C14: 1.530
C14-C1: 1.525
O13-C9: 1.436
C1-H15: 1.093
C1-H16: 1.092
C2-H17: 1.090
C2-H18: 1.095
C4-H19: 1.096
C4-H20: 1.089
C5-H21: 1.093
C5-H22: 1.091
C6-H23: 1.097
C7-H24: 1.092
C7-H25: 1.095
N8-H26: 1.010
C9-H27: 1.093
C11-H28: 1.093
C11-H29: 1.086
C12-H30: 1.093
C12-H31: 1.087
C14-H32: 1.093
C14-H33: 1.095

angle: value (degrees)
C2-C1-C14: 115.1
C1-C2-O3: 110.7
C2-O3-C4: 115.0
O3-C4-C5: 114.9
C4-C5-C6: 114.4
C5-C6-C7: 110.4
C5-C6-C14: 111.3
C7-C6-C14: 109.1
C6-C7-N8: 110.9
C7-N8-C9: 115.8
N8-C9-O10: 109.0
N8-C9-O13: 114.9
O10-C9-O13: 106.2
C9-O10-C11: 107.0

**C1COCC[C@@H](O[C@@H]2CCC[C@@H]3CC[C@@H]32)C1**

bond: length (Å)
C1-C2: 1.524
C2-O3: 1.410
O3-C4: 1.418
C4-C5: 1.522
C5-C6: 1.522
C6-O7: 1.426
O7-C8: 1.422
C8-C9: 1.517
C9-C10: 1.524
C10-C11: 1.524
C11-C12: 1.527
C12-C13: 1.547
C13-C14: 1.547
C14-C15: 1.544
C6-C16: 1.532
C16-C1: 1.528
C15-C8: 1.520
C15-C12: 1.556
C1-H17: 1.093
C1-H18: 1.092
C2-H19: 1.089
C2-H20: 1.099
C4-H21: 1.096
C4-H22: 1.088
C5-H23: 1.091
C5-H24: 1.091
C6-H25: 1.096
C8-H26: 1.098
C9-H27: 1.090
C9-H28: 1.093
C10-H29: 1.095
C10-H30: 1.090
C11-H31: 1.094
C11-H32: 1.091
C12-H33: 1.090
C13-H34: 1.089
C13-H35: 1.089
C14-H36: 1.088
C14-H37: 1.089
C15-H38: 1.093
C16-H39: 1.091
C16-H40: 1.094

angle: value (degrees)
C2-C1-C16: 113.8
C1-C2-O3: 115.4
C2-O3-C4: 114.5
O3-C4-C5: 112.3
C4-C5-C6: 115.8
C5-C6-O7: 105.5
C5-C6-C16: 114.9
O7-C6-C16: 110.8
C6-O7-C8: 116.1
O7-C8-C9: 106.3
O7-C8-C15: 112.2
C9-C8-C15: 112.8
C8-C9-C10: 111.0
C9-C10-C11: 109.6